Dissociation curves (calculated, isolated molecules, molecules kept rigid in the shapes that they have in contact, zero with the same shapes far apart, machine-learned potential, ±0.004 eV)

**CBCN and C#C, N···H**

distance (Å): interaction energy (eV)
1.81: -0.101
2.01: -0.201
2.21: -0.223
2.41: -0.211
2.61: -0.185
2.91: -0.143
3.21: -0.106
3.71: -0.063
4.21: -0.038
5.21: -0.015
6.21: -0.007
8.21: -0.002

**c1cc[nH]c1 and Cc1ccccc1, N···C**

3.08: -0.142
3.28: -0.214
3.48: -0.231
3.68: -0.221
3.88: -0.198
4.18: -0.160
4.48: -0.125
4.98: -0.081
5.48: -0.053
6.48: -0.024
7.48: -0.012
9.48: -0.004

**NC(=O)O and COC, H···O**

1.31: -0.085
1.51: -0.417
1.71: -0.486
1.91: -0.451
2.11: -0.382
2.41: -0.278
2.71: -0.197
3.21: -0.111
3.71: -0.065
4.71: -0.026
5.71: -0.012
7.71: -0.004